Calculated proton affinities (gas phase, 298.15 K, machine-learned potential, ±0.02 eV)

NC(=O)c1cc(C(F)(F)F)ccn1

ion formed,atom,proton affinity (eV)
NC(=O)c1cc(C(F)(F)F)cc[nH+]1,N,9.206
NC(=[OH+])c1cc(C(F)(F)F)ccn1,O,9.028

NC(=O)c1cc(Cc2ccccc2)ccn1

ion formed,atom,proton affinity (eV)
NC(=O)c1cc(Cc2ccccc2)cc[nH+]1,N,9.829
NC(=[OH+])c1cc(Cc2ccccc2)ccn1,O,9.504

NC(=O)c1cc(S)ccn1

ion formed,atom,proton affinity (eV)
NC(=O)c1cc(S)cc[nH+]1,N,9.617
NC(=[OH+])c1cc(S)ccn1,O,9.275
NC(=O)c1cc([SH2+])ccn1,S,7.738

NC(=O)c1cc([N+](=O)[O-])ccn1

ion formed,atom,proton affinity (eV)
NC(=O)c1cc([N+](=O)[O-])cc[nH+]1,N,9.049
NC(=[OH+])c1cc([N+](=O)[O-])ccn1,O,8.914